A relaxed molecule, calculated positions (Å). Atoms in no particular order

15
C6H6N2O
H -0.399 -1.932 -0.665
N 1.821 2.070 -1.719
H -0.385 1.750 0.509
H -1.304 0.020 -1.856
H -1.230 2.300 -0.926
C 0.600 -1.940 1.882
H 1.682 -0.914 0.423
C -0.481 1.597 -0.564
C -0.920 0.180 -0.855
C -0.372 -0.978 -0.152
C 0.703 -0.859 0.899
N 0.515 -2.807 2.639
O -1.665 -0.465 0.174
C 0.799 1.887 -1.210
H 0.636 0.092 1.422

SMILES: N#CC[C@H]1O[C@H]1CC#N